Computed geometry and vibrations (isolated molecules, Å, at the energy minimum):

CO[C@@H]1C[C@@H]([N+](=O)[O-])CO1, C5H9NO4

Harmonic vibrations (cm^-1): 30, 41, 107, 139, 207, 236, 313, 332, 398, 515, 569, 610, 651, 772, 834, 848, 879, 944, 959, 986, 1024, 1083, 1105, 1111, 1156, 1187, 1210, 1247, 1259, 1275, 1322, 1354, 1358, 1390, 1401, 1412, 1469, 1481, 1499, 1518, 1522, 1613, 3020, 3042, 3065, 3098, 3103, 3149, 3152, 3155, 3171
Zero-point energy: 4.173 eV
Entropy at 298.15 K (vibrations below 60 cm^-1 counted as 60): 403.7 J/(mol K)
Rotational constants (GHz): 3.591, 0.792, 0.751

19
C5H9NO4
C 2.570 1.363 -0.151
O 1.544 0.824 0.667
C 0.305 0.809 0.024
C -0.728 0.278 1.024
C -1.203 -1.027 0.412
N -2.489 -0.871 -0.364
O -2.951 0.243 -0.538
O -2.972 -1.910 -0.788
C -0.095 -1.352 -0.580
O 0.289 -0.081 -1.077
H 3.471 1.389 0.453
H 2.317 2.377 -0.468
H 2.734 0.744 -1.032
H 0.077 1.795 -0.384
H -1.545 0.973 1.177
H -0.232 0.084 1.972
H -1.402 -1.830 1.114
H -0.421 -1.972 -1.409
H 0.730 -1.836 -0.052

CC(=O)NCC(=O)N(C)CC(=O)O, C7H12N2O4

Harmonic vibrations (cm^-1): 22, 34, 48, 55, 75, 86, 106, 134, 152, 210, 260, 270, 315, 360, 404, 456, 496, 497, 553, 580, 609, 642, 650, 659, 677, 824, 876, 964, 994, 1013, 1017, 1056, 1062, 1140, 1151, 1172, 1194, 1234, 1263, 1267, 1324, 1339, 1372, 1407, 1428, 1447, 1457, 1482, 1486, 1489, 1501, 1513, 1539, 1552, 1723, 1740, 1829, 3037, 3042, 3060, 3071, 3080, 3116, 3144, 3146, 3148, 3161, 3621, 3772
Zero-point energy: 5.493 eV
Entropy at 298.15 K (vibrations below 60 cm^-1 counted as 60): 514.4 J/(mol K)
Rotational constants (GHz): 1.888, 0.334, 0.313

25
C7H12N2O4
C 1.317 4.055 -1.374
C 0.870 3.172 -0.236
O 0.885 3.546 0.927
N 0.447 1.934 -0.579
C 0.003 1.013 0.426
C -0.464 -0.254 -0.263
O -0.397 -0.375 -1.477
N -0.975 -1.233 0.532
C -0.817 -1.235 1.976
C -1.227 -2.499 -0.103
C 0.041 -3.313 -0.256
O 1.124 -2.992 0.151
O -0.204 -4.466 -0.901
H 0.706 4.954 -1.374
H 2.347 4.352 -1.195
H 1.244 3.567 -2.343
H 0.423 1.607 -1.530
H -0.805 1.450 1.016
H 0.809 0.778 1.124
H -0.912 -0.229 2.371
H -1.611 -1.839 2.411
H 0.148 -1.650 2.271
H -1.941 -3.073 0.486
H -1.648 -2.338 -1.093
H 0.639 -4.932 -0.967

C[Si](C)(C)[C@@H](N)Cc1ccco1, C9H17NOSi

Harmonic vibrations (cm^-1): 48, 68, 85, 114, 127, 143, 154, 163, 176, 202, 207, 214, 260, 290, 323, 332, 372, 529, 568, 611, 639, 670, 683, 701, 703, 734, 750, 767, 789, 816, 856, 863, 866, 877, 880, 889, 903, 938, 1022, 1029, 1078, 1097, 1115, 1172, 1199, 1236, 1248, 1284, 1286, 1292, 1303, 1367, 1385, 1428, 1458, 1462, 1464, 1470, 1472, 1475, 1482, 1548, 1634, 1662, 3010, 3026, 3028, 3028, 3031, 3085, 3102, 3106, 3107, 3118, 3120, 3124, 3255, 3266, 3290, 3472, 3559
Zero-point energy: 6.677 eV
Entropy at 298.15 K (vibrations below 60 cm^-1 counted as 60): 505.4 J/(mol K)
Rotational constants (GHz): 1.328, 0.584, 0.524

29
C9H17NOSi
C -0.031 -1.753 0.826
Si 1.309 -0.690 0.070
C 2.612 -1.790 -0.690
C 2.088 0.417 1.359
C 0.583 0.363 -1.334
N -0.182 -0.541 -2.200
C -0.187 1.637 -0.922
C -1.370 1.369 -0.065
C -2.652 0.997 -0.325
C -3.291 0.810 0.944
C -2.351 1.085 1.878
O -1.175 1.429 1.285
H 0.380 -2.349 1.643
H -0.433 -2.446 0.086
H -0.857 -1.164 1.227
H 2.184 -2.370 -1.508
H 3.442 -1.204 -1.088
H 3.018 -2.485 0.047
H 1.345 1.053 1.840
H 2.571 -0.182 2.133
H 2.853 1.058 0.917
H 1.449 0.698 -1.916
H -1.023 -0.843 -1.724
H -0.480 -0.068 -3.046
H -0.525 2.146 -1.828
H 0.478 2.322 -0.393
H -3.090 0.885 -1.301
H -4.309 0.519 1.133
H -2.356 1.096 2.952

N[C@@H]1CCC[C@H](O)N1, C5H12N2O

Harmonic vibrations (cm^-1): 150, 157, 268, 276, 302, 358, 405, 430, 446, 527, 555, 568, 817, 833, 868, 890, 923, 940, 982, 1064, 1070, 1094, 1122, 1138, 1150, 1203, 1218, 1265, 1293, 1310, 1343, 1365, 1367, 1384, 1395, 1428, 1444, 1479, 1490, 1501, 1504, 1663, 2960, 2979, 3025, 3034, 3037, 3090, 3102, 3106, 3494, 3496, 3583, 3802
Zero-point energy: 4.940 eV
Entropy at 298.15 K (vibrations below 60 cm^-1 counted as 60): 357.7 J/(mol K)
Rotational constants (GHz): 3.036, 1.736, 1.190

20
C5H12N2O
N 1.614 -1.712 1.071
C 0.960 -0.503 0.624
C -0.326 -0.286 1.400
C -1.050 0.964 0.917
C -1.288 0.897 -0.587
C 0.018 0.663 -1.320
O -0.152 0.531 -2.711
N 0.643 -0.549 -0.810
H 2.526 -1.806 0.644
H 1.065 -2.513 0.781
H 1.643 0.329 0.847
H -0.961 -1.164 1.257
H -0.084 -0.218 2.460
H -1.993 1.090 1.447
H -0.441 1.844 1.146
H -1.743 1.813 -0.962
H -1.958 0.065 -0.822
H 0.663 1.544 -1.202
H -0.634 -0.291 -2.847
H 1.499 -0.698 -1.333

CN(C)[C@@]1(C)C[C@@H](CO)[C@@](C)(NN)S[C@@H]1C#N, C11H22N4OS

Harmonic vibrations (cm^-1): 34, 61, 64, 80, 109, 125, 137, 185, 188, 209, 221, 227, 244, 249, 258, 274, 276, 287, 307, 313, 334, 354, 371, 381, 404, 419, 431, 456, 467, 492, 506, 549, 592, 620, 652, 725, 749, 801, 855, 892, 898, 942, 962, 968, 1001, 1007, 1027, 1052, 1066, 1074, 1094, 1105, 1122, 1144, 1157, 1165, 1178, 1186, 1206, 1216, 1223, 1246, 1260, 1279, 1304, 1313, 1319, 1324, 1349, 1394, 1396, 1413, 1420, 1450, 1454, 1477, 1479, 1486, 1492, 1496, 1502, 1507, 1508, 1518, 1522, 1528, 1539, 1692, 2292, 2947, 2962, 2995, 3033, 3041, 3045, 3051, 3061, 3083, 3089, 3096, 3099, 3122, 3130, 3139, 3142, 3148, 3152, 3451, 3526, 3562, 3855
Zero-point energy: 9.199 eV
Entropy at 298.15 K (vibrations below 60 cm^-1 counted as 60): 584.1 J/(mol K)
Rotational constants (GHz): 0.599, 0.348, 0.283

39
C11H22N4OS
C 0.211 -3.620 0.240
N 0.968 -2.449 -0.176
C 2.012 -2.199 0.808
C 0.151 -1.276 -0.550
C -1.005 -1.730 -1.436
C -0.366 -0.517 0.681
C -1.128 0.792 0.432
C -1.677 1.231 1.788
O -2.557 2.336 1.645
C -0.259 1.847 -0.291
C -1.047 3.108 -0.660
N 0.941 2.093 0.514
N 1.808 3.130 0.072
S 0.257 1.186 -1.917
C 1.079 -0.335 -1.356
C 1.617 -0.994 -2.544
N 2.025 -1.486 -3.508
H -0.395 -3.450 1.143
H -0.436 -3.975 -0.555
H 0.921 -4.413 0.468
H 2.579 -1.302 0.574
H 2.705 -3.039 0.789
H 1.629 -2.103 1.833
H -1.465 -0.873 -1.921
H -1.768 -2.239 -0.851
H -0.642 -2.405 -2.210
H -1.024 -1.198 1.227
H 0.477 -0.292 1.334
H -1.989 0.607 -0.214
H -2.211 0.377 2.213
H -0.859 1.472 2.477
H -2.998 2.477 2.484
H -1.229 3.712 0.225
H -0.509 3.699 -1.402
H -2.011 2.838 -1.086
H 0.661 2.341 1.455
H 1.278 3.914 -0.297
H 2.346 2.757 -0.699
H 1.911 -0.020 -0.729

C(=N/[C@@H]1CCN1)/c1ccccc1, C10H12N2

Harmonic vibrations (cm^-1): 35, 78, 111, 138, 186, 223, 333, 363, 412, 437, 506, 582, 625, 687, 709, 726, 761, 765, 818, 862, 897, 916, 933, 953, 966, 992, 1002, 1011, 1018, 1047, 1053, 1094, 1110, 1133, 1170, 1175, 1203, 1215, 1220, 1256, 1273, 1324, 1338, 1346, 1358, 1400, 1423, 1479, 1484, 1523, 1531, 1626, 1650, 1679, 3045, 3046, 3083, 3090, 3106, 3150, 3174, 3186, 3197, 3208, 3219, 3523
Zero-point energy: 5.529 eV
Entropy at 298.15 K (vibrations below 60 cm^-1 counted as 60): 417.1 J/(mol K)
Rotational constants (GHz): 2.570, 0.498, 0.444

24
C10H12N2
C 0.182 -0.370 -1.517
N -0.308 0.807 -1.575
C -0.412 1.633 -0.390
C -1.863 1.680 0.142
C -2.005 2.972 -0.682
N -0.527 3.060 -0.733
C 0.669 -1.152 -0.360
C 1.691 -2.077 -0.598
C 2.207 -2.850 0.433
C 1.686 -2.729 1.717
C 0.648 -1.836 1.960
C 0.143 -1.050 0.931
H 0.282 -0.884 -2.472
H 0.387 1.424 0.324
H -2.497 0.840 -0.128
H -1.897 1.858 1.215
H -2.467 2.782 -1.653
H -2.487 3.822 -0.204
H -0.148 3.270 -1.648
H 2.085 -2.180 -1.601
H 3.006 -3.550 0.234
H 2.078 -3.336 2.521
H 0.227 -1.754 2.952
H -0.681 -0.381 1.131